Calculated geometry (gas phase, Å, at the energy minimum)

18
C4H11NOSi
H 0.662 1.408 1.465
N 0.912 0.433 1.340
O -1.731 -1.053 1.817
C -2.251 -1.356 0.517
C 0.052 -0.181 0.332
H -1.873 0.789 0.785
H -0.260 -0.008 -1.797
H -0.178 1.530 -0.963
C -1.400 -0.189 0.727
H -1.827 -2.239 0.055
H 0.773 -0.023 2.233
Si 2.086 0.677 -1.433
H 2.207 0.941 -2.884
C 0.263 0.528 -1.002
H 0.372 -1.222 0.239
H 2.777 -0.591 -1.130
H -3.322 -1.234 0.416
H 2.738 1.788 -0.717
SMILES: N[C@H](C[SiH3])[C@H]1CO1